## Electron affinities of radicals, calculated (gas phase, 298.15 K, machine-learned potential, ±2 kJ/mol)

radical                             anion                                electron affinity (kJ/mol)
CC(C[CH]C(N)=O)N(C)C                CC(C[CH-]C(N)=O)N(C)C                149
CC(CCC([NH])=O)N(C)C                CC(CCC([NH-])=O)N(C)C                278
[CH2]C(=O)Oc1cc(N(C)C)cc(CN)n1      [CH2-]C(=O)Oc1cc(N(C)C)cc(CN)n1      219
CC(=O)Oc1cc(N(C)C)cc(C[NH])n1       CC(=O)Oc1cc(N(C)C)cc(C[NH-])n1       111
CC([O])(O)C1CCC1                    CC([O-])(O)C1CCC1                    243
[C]#CC1CCN(CO)CC1                   [C-]#CC1CCN(CO)CC1                   298
C#CC1CCN(C[O])CC1                   C#CC1CCN(C[O-])CC1                   214
[C]#CCCC(=S)OCc1cccs1               [C-]#CCCC(=S)OCc1cccs1               324
CN([CH]C(=O)O)C(=O)CC(N)=O          CN([CH-]C(=O)O)C(=O)CC(N)=O          224
CN(CC(=O)O)C(=O)[CH]C(N)=O          CN(CC(=O)O)C(=O)[CH-]C(N)=O          290
CN(CC(=O)O)C(=O)CC([NH])=O          CN(CC(=O)O)C(=O)CC([NH-])=O          390
O=C([N]Cc1ccccc1)C(CS)[N+](=O)[O-]  O=C([N-]Cc1ccccc1)C(CS)[N+](=O)[O-]  359
O=C(NCc1ccccc1)C(C[S])[N+](=O)[O-]  O=C(NCc1ccccc1)C(C[S-])[N+](=O)[O-]  308
[C]#CCCPC#C                         [C-]#CCCPC#C                         301
[C]#CPCCC#C                         [C-]#CPCCC#C                         315
[CH2]C(=O)Oc1ccnc(C(C)=O)c1         [CH2-]C(=O)Oc1ccnc(C(C)=O)c1         254
[CH2]C(=O)c1cc(OC(C)=O)ccn1         [CH2-]C(=O)c1cc(OC(C)=O)ccn1         210
C=Cc1cccc([O])c1C(F)(F)F            C=Cc1cccc([O-])c1C(F)(F)F            277